# Computed electron affinities of radicals (gas phase, 298.15 K, ±0.5 kcal/mol)

radical	anion	electron affinity (kcal/mol)
CC(C)(C)CC(=O)[CH]C(=O)O	CC(C)(C)CC(=O)[CH-]C(=O)O	76.4
CC(C)(C)CC(=O)CC([O])=O	CC(C)(C)CC(=O)CC(=O)[O-]	89.9
CC(C)(C)[CH]C(=O)CN	CC(C)(C)[CH-]C(=O)CN	46.7
CC(C)(C)CC(=O)[CH]N	CC(C)(C)CC(=O)[CH-]N	27.8
CC(C)(C)CC(=O)C[NH]	CC(C)(C)CC(=O)C[NH-]	30.1
CC(C)(C)[CH]C(=O)O	CC(C)(C)[CH-]C(=O)O	41.4
CC(C)(C)CC([O])=O	CC(C)(C)CC(=O)[O-]	78.1
CC(C)(C)[CH]C=O	CC(C)(C)[CH-]C=O	43.2